A relaxed molecule, calculated positions (Å). Atoms in the order of the SMILES, hydrogens last

C=CC[SiH2]CC(=O)O

atom  x (Å)   y (Å)   z (Å)
C1    0.076   -2.280  1.915
C2    -0.069  -1.663  0.742
C3    -1.186  -0.723  0.407
Si4   -0.636  1.059   0.567
C5    0.963   1.334   -0.403
C6    0.786   0.961   -1.833
O7    0.823   -0.161  -2.273
O8    0.518   2.030   -2.614
H9    0.919   -2.928  2.105
H10   -0.648  -2.158  2.709
H11   0.674   -1.807  -0.034
H12   -2.036  -0.878  1.074
H13   -1.530  -0.889  -0.616
H14   -0.350  1.381   1.979
H15   -1.672  1.981   0.056
H16   1.269   2.373   -0.308
H17   1.721   0.684   0.032
H18   0.378   1.682   -3.504

Bonds of each atom but hydrogen, with their lengths:
C1: C2 1.333, H9 1.080, H10 1.081
C2: C1 1.333, C3 1.498, H11 1.084
C3: C2 1.498, Si4 1.872, H12 1.092, H13 1.092
Si4: C3 1.872, C5 1.890, H14 1.476, H15 1.478
C5: Si4 1.890, C6 1.488, H16 1.087, H17 1.089
C6: C5 1.488, O7 1.206, O8 1.351
O7: C6 1.206
O8: C6 1.351, H18 0.966